Isomers, calculated (isolated molecules, 298.15 K):

C9H11NO2 (±0.01 eV)

| isomer | ΔH relative to the lowest isomer listed (eV) |
| --- | --- |
| CC(=O)[C@@H]1CC[C@@H](CC#N)C1=O | 0.007 |
| CC(=O)[C@@H]1CC[C@H](CC#N)C1=O | 0.000 |

C5H8O3S2 (±0.02 eV)

| isomer | ΔH relative to the lowest isomer listed (eV) |
| --- | --- |
| CSCC(=C=O)S(C)(=O)=O | 1.501 |
| C[S@@](=O)CC(=O)/C=C(\O)S | 1.104 |
| C[S@@](=O)C(=O)CCC(=O)S | 0.980 |
| CC(=O)OCSC(=O)CS | 0.000 |

C5H11BN2O4 (±0.01 eV)

| isomer | ΔH relative to the lowest isomer listed (eV) |
| --- | --- |
| N[C@@H](C(=O)NCB(O)O)[C@H]1CO1 | 0.022 |
| N[C@@H](C(=O)NCB(O)O)[C@@H]1CO1 | 0.000 |